# Effects of one substituent, calculated (gas phase, 298.15 K, ±0.5 kcal/mol)

## Bond dissociation enthalpy

| substituent | molecule | product | bond dissociation enthalpy (kcal/mol) |
| --- | --- | --- | --- |
| methylsulfonyl | CS(=O)(=O)c1cccc(NC(=O)CS)c1 | CS(=O)(=O)c1cccc(NC(=O)[CH]S)c1 + [H] | 85.5 |
| amino | Nc1cccc(NC(=O)CS)c1 | Nc1cccc(NC(=O)[CH]S)c1 + [H] | 85.6 |
| trifluoromethyl | O=C(CS)Nc1cccc(C(F)(F)F)c1 | O=C([CH]S)Nc1cccc(C(F)(F)F)c1 + [H] | 85.6 |
| ethyl | CCc1cccc(NC(=O)CS)c1 | CCc1cccc(NC(=O)[CH]S)c1 + [H] | 85.6 |
| H | O=C(CS)Nc1ccccc1 | O=C([CH]S)Nc1ccccc1 + [H] | 85.6 |
| benzyl | O=C(CS)Nc1cccc(Cc2ccccc2)c1 | O=C([CH]S)Nc1cccc(Cc2ccccc2)c1 + [H] | 85.7 |
| cyclopropyl | O=C(CS)Nc1cccc(C2CC2)c1 | O=C([CH]S)Nc1cccc(C2CC2)c1 + [H] | 85.7 |
| tert-butyl | CC(C)(C)c1cccc(NC(=O)CS)c1 | CC(C)(C)c1cccc(NC(=O)[CH]S)c1 + [H] | 86.1 |
| hydroxy | O=C(CS)Nc1cccc(O)c1 | O=C([CH]S)Nc1cccc(O)c1 + [H] | 86.4 |
| acetyl | CC(=O)c1cccc(NC(=O)CS)c1 | CC(=O)c1cccc(NC(=O)[CH]S)c1 + [H] | 86.5 |
| methyl | Cc1cccc(NC(=O)CS)c1 | Cc1cccc(NC(=O)[CH]S)c1 + [H] | 87.6 |
| phenyl | O=C(CS)Nc1cccc(-c2ccccc2)c1 | O=C([CH]S)Nc1cccc(-c2ccccc2)c1 + [H] | 87.8 |
| dimethylamino | CN(C)c1cccc(NC(=O)CS)c1 | CN(C)c1cccc(NC(=O)[CH]S)c1 + [H] | 87.9 |
| isopropyl | CC(C)c1cccc(NC(=O)CS)c1 | CC(C)c1cccc(NC(=O)[CH]S)c1 + [H] | 87.9 |
| ethynyl | C#Cc1cccc(NC(=O)CS)c1 | C#Cc1cccc(NC(=O)[CH]S)c1 + [H] | 87.9 |
| aminomethyl | NCc1cccc(NC(=O)CS)c1 | NCc1cccc(NC(=O)[CH]S)c1 + [H] | 88.2 |
| hydroxymethyl | O=C(CS)Nc1cccc(CO)c1 | O=C([CH]S)Nc1cccc(CO)c1 + [H] | 88.2 |
| fluoro | O=C(CS)Nc1cccc(F)c1 | O=C([CH]S)Nc1cccc(F)c1 + [H] | 88.3 |
| mercapto | O=C(CS)Nc1cccc(S)c1 | O=C([CH]S)Nc1cccc(S)c1 + [H] | 88.3 |
| acetamido | CC(=O)Nc1cccc(NC(=O)CS)c1 | CC(=O)Nc1cccc(NC(=O)[CH]S)c1 + [H] | 88.3 |
| methoxy | COc1cccc(NC(=O)CS)c1 | COc1cccc(NC(=O)[CH]S)c1 + [H] | 88.4 |
| nitro | O=C(CS)Nc1cccc([N+](=O)[O-])c1 | O=C([CH]S)Nc1cccc([N+](=O)[O-])c1 + [H] | 88.8 |
| carbamoyl | NC(=O)c1cccc(NC(=O)CS)c1 | NC(=O)c1cccc(NC(=O)[CH]S)c1 + [H] | 88.8 |
| formyl | O=Cc1cccc(NC(=O)CS)c1 | O=Cc1cccc(NC(=O)[CH]S)c1 + [H] | 90.4 |
| methoxycarbonyl | COC(=O)c1cccc(NC(=O)CS)c1 | COC(=O)c1cccc(NC(=O)[CH]S)c1 + [H] | 90.4 |
| chloro | O=C(CS)Nc1cccc(Cl)c1 | O=C([CH]S)Nc1cccc(Cl)c1 + [H] | 90.5 |
| methylthio | CSc1cccc(NC(=O)CS)c1 | CSc1cccc(NC(=O)[CH]S)c1 + [H] | 90.5 |
| bromo | O=C(CS)Nc1cccc(Br)c1 | O=C([CH]S)Nc1cccc(Br)c1 + [H] | 90.6 |
| cyano | N#Cc1cccc(NC(=O)CS)c1 | N#Cc1cccc(NC(=O)[CH]S)c1 + [H] | 90.6 |
| carboxy | O=C(CS)Nc1cccc(C(=O)O)c1 | O=C([CH]S)Nc1cccc(C(=O)O)c1 + [H] | 90.7 |
| acetoxy | CC(=O)Oc1cccc(NC(=O)CS)c1 | CC(=O)Oc1cccc(NC(=O)[CH]S)c1 + [H] | 90.7 |
| vinyl | C=Cc1cccc(NC(=O)CS)c1 | C=Cc1cccc(NC(=O)[CH]S)c1 + [H] | 90.8 |

## Deprotonation enthalpy

| substituent | molecule | product | deprotonation enthalpy (kcal/mol) |
| --- | --- | --- | --- |
| nitro | O=[N+]([O-])c1ccc(C2CC2)[nH]1 | O=[N+]([O-])c1ccc(C2CC2)[n-]1 | 334.9 |
| carboxy | O=C(O)c1ccc(C2CC2)[nH]1 | O=C(O)c1ccc(C2CC2)[n-]1 | 339.6 |
| acetoxy | CC(=O)Oc1ccc(C2CC2)[nH]1 | CC(=O)Oc1ccc(C2CC2)[n-]1 | 345.0 |
| chloro | Clc1ccc(C2CC2)[nH]1 | Clc1ccc(C2CC2)[n-]1 | 345.3 |
| bromo | Brc1ccc(C2CC2)[nH]1 | Brc1ccc(C2CC2)[n-]1 | 345.8 |
| fluoro | Fc1ccc(C2CC2)[nH]1 | Fc1ccc(C2CC2)[n-]1 | 346.1 |
| acetamido | CC(=O)Nc1ccc(C2CC2)[nH]1 | CC(=O)Nc1ccc(C2CC2)[n-]1 | 347.7 |
| mercapto | Sc1ccc(C2CC2)[nH]1 | Sc1ccc(C2CC2)[n-]1 | 348.9 |
| benzyl | c1ccc(Cc2ccc(C3CC3)[nH]2)cc1 | c1ccc(Cc2ccc(C3CC3)[n-]2)cc1 | 352.1 |
| dimethylamino | CN(C)c1ccc(C2CC2)[nH]1 | CN(C)c1ccc(C2CC2)[n-]1 | 353.2 |
| methoxy | COc1ccc(C2CC2)[nH]1 | COc1ccc(C2CC2)[n-]1 | 353.6 |
| allyl | C=CCc1ccc(C2CC2)[nH]1 | C=CCc1ccc(C2CC2)[n-]1 | 354.5 |
| cyclopropyl | c1cc(C2CC2)[nH]c1C1CC1 | c1cc(C2CC2)[n-]c1C1CC1 | 355.3 |
| ethyl | CCc1ccc(C2CC2)[nH]1 | CCc1ccc(C2CC2)[n-]1 | 355.3 |
| H | c1c[nH]c(C2CC2)c1 | c1c[n-]c(C2CC2)c1 | 356.5 |

## Proton affinity

| substituent | molecule | product | proton affinity (kcal/mol) |
| --- | --- | --- | --- |
| acetyl | CC(=O)c1cccc(NC(=O)CCN)c1 | CC(=O)c1cccc(NC(=[OH+])CCN)c1 | 226.0 |
| mercapto | NCCC(=O)Nc1cccc(S)c1 | NCCC(=[OH+])Nc1cccc(S)c1 | 226.2 |
| methoxycarbonyl | COC(=O)c1cccc(NC(=O)CCN)c1 | COC(=O)c1cccc(NC(=[OH+])CCN)c1 | 226.2 |
| ethynyl | C#Cc1cccc(NC(=O)CCN)c1 | C#Cc1cccc(NC(=[OH+])CCN)c1 | 226.4 |
| hydroxy | NCCC(=O)Nc1cccc(O)c1 | NCCC(=[OH+])Nc1cccc(O)c1 | 227.0 |
| vinyl | C=Cc1cccc(NC(=O)CCN)c1 | C=Cc1cccc(NC(=[OH+])CCN)c1 | 227.2 |
| methylthio | CSc1cccc(NC(=O)CCN)c1 | CSc1cccc(NC(=[OH+])CCN)c1 | 227.2 |
| acetoxy | CC(=O)Oc1cccc(NC(=O)CCN)c1 | CC(=O)Oc1cccc(NC(=[OH+])CCN)c1 | 227.4 |
| phenyl | NCCC(=O)Nc1cccc(-c2ccccc2)c1 | NCCC(=[OH+])Nc1cccc(-c2ccccc2)c1 | 227.9 |
| H | NCCC(=O)Nc1ccccc1 | NCCC(=[OH+])Nc1ccccc1 | 228.0 |
| methyl | Cc1cccc(NC(=O)CCN)c1 | Cc1cccc(NC(=[OH+])CCN)c1 | 228.3 |
| ethyl | CCc1cccc(NC(=O)CCN)c1 | CCc1cccc(NC(=[OH+])CCN)c1 | 228.4 |
| isopropyl | CC(C)c1cccc(NC(=O)CCN)c1 | CC(C)c1cccc(NC(=[OH+])CCN)c1 | 228.4 |
| amino | NCCC(=O)Nc1cccc(N)c1 | NCCC(=[OH+])Nc1cccc(N)c1 | 228.8 |
| methoxy | COc1cccc(NC(=O)CCN)c1 | COc1cccc(NC(=[OH+])CCN)c1 | 228.9 |
| hydroxymethyl | NCCC(=O)Nc1cccc(CO)c1 | NCCC(=[OH+])Nc1cccc(CO)c1 | 229.0 |
| tert-butyl | CC(C)(C)c1cccc(NC(=O)CCN)c1 | CC(C)(C)c1cccc(NC(=[OH+])CCN)c1 | 229.1 |
| acetamido | CC(=O)Nc1cccc(NC(=O)CCN)c1 | CC(=O)Nc1cccc(NC(=[OH+])CCN)c1 | 229.5 |
| cyclopropyl | NCCC(=O)Nc1cccc(C2CC2)c1 | NCCC(=[OH+])Nc1cccc(C2CC2)c1 | 229.8 |
| aminomethyl | NCCC(=O)Nc1cccc(CN)c1 | NCCC(=[OH+])Nc1cccc(CN)c1 | 229.9 |
| dimethylamino | CN(C)c1cccc(NC(=O)CCN)c1 | CN(C)c1cccc(NC(=[OH+])CCN)c1 | 231.9 |